Calculated positions (Å), relaxed molecules. Atoms in no particular order

atom x y z
H1 -2.010 1.136 1.557
H2 0.192 -0.377 3.047
C3 0.058 -0.947 -0.773
H4 1.933 -0.818 -2.765
C5 -0.829 -0.096 0.066
H6 0.165 0.824 -2.884
C7 -0.251 0.460 1.374
H8 0.671 1.019 1.189
O9 0.025 -0.684 2.152
H10 -0.554 -1.638 -1.352
O11 -1.972 0.182 -0.225
H12 1.908 1.043 -1.239
O13 -1.155 1.312 1.974
H14 0.747 -1.505 -0.139
Si15 1.070 0.087 -1.986

Bonds of each atom but hydrogen, with their lengths:
C3: C5 1.488, H10 1.090, H14 1.090, Si15 1.888
C5: C3 1.488, C7 1.534, O11 1.212
C7: C5 1.534, H8 1.094, O9 1.411, O13 1.380
O9: H2 0.961, C7 1.411
O11: C5 1.212
O13: H1 0.967, C7 1.380
Si15: C3 1.888, H4 1.473, H6 1.473, H12 1.475

Double bond: C5=O11

SMILES: O=C(C[SiH3])C(O)O

Atoms in the order of the SMILES: O11, C5, C3, Si15, C7, O9, O13

atom x y z
H1 -0.979 -0.602 -3.243
H2 1.886 -0.023 -2.316
C3 -0.243 0.717 2.579
H4 -0.767 -1.523 1.400
C5 0.860 0.306 -2.485
C6 0.152 0.555 -1.131
C7 0.974 1.041 0.036
H8 0.332 -1.794 -3.158
C9 1.760 0.086 0.901
O10 -1.410 -1.371 2.098
C11 -0.329 -0.913 -1.178
H12 2.626 -0.547 0.973
H13 0.392 -1.564 -0.679
H14 -0.440 1.772 2.785
C15 -0.081 -0.897 -2.702
H16 1.381 2.041 -0.117
H17 -0.700 1.223 -1.290
H18 0.856 1.106 -3.223
H19 -2.267 0.168 3.060
C20 -1.563 0.026 2.245
H21 -1.333 -1.144 -0.822
H22 0.180 0.261 3.474
C23 0.707 0.606 1.453
H24 -1.992 0.470 1.340

Bonds of each atom but hydrogen, with their lengths:
C3: H14 1.093, C20 1.527, H22 1.090, C23 1.477
C5: H2 1.091, C6 1.548, C15 1.543, H18 1.088
C6: C5 1.548, C7 1.508, C11 1.546, H17 1.094
C7: C6 1.508, C9 1.509, H16 1.090, C23 1.506
C9: C7 1.509, H12 1.075, C23 1.298
O10: H4 0.961, C20 1.413
C11: C6 1.546, H13 1.092, C15 1.544, H21 1.090
C15: H1 1.089, C5 1.543, H8 1.088, C11 1.544
C20: C3 1.527, O10 1.413, H19 1.086, H24 1.096
C23: C3 1.477, C7 1.506, C9 1.298

Double bond: C9=C23

SMILES: OCCC1=C[C@H]1C1CCC1

Atoms in the order of the SMILES: O10, C20, C3, C23, C9, C7, C6, C11, C15, C5